**Calculated reaction enthalpies from bond strengths (gas phase, 298.15 K, bond dissociation enthalpies in kcal/mol, machine-learned potential, ±0.5 kcal/mol)**

COC(O)CC(N)=O + BrBr → NC(=O)CBr + COC(O)Br: ΔH -1.8 kcal/mol
  broken: C-C in COC(O)CC(N)=O 89.0, Br-Br in BrBr 46.0
  formed: C-Br in NC(=O)CBr 66.2, C-Br in COC(O)Br 70.6

COC(O)CCC(=O)O + S → O=C(O)S + CCC(O)OC: ΔH 6.2 kcal/mol
  broken: C-C in COC(O)CCC(=O)O 94.7, S-H in S 90.9
  formed: C-S in O=C(O)S 78.1, C-H in CCC(O)OC 101.3